Calculated enthalpies of isomers (gas phase, 298.15 K):

C7H13BO3S (±0.02 eV):

| isomer | ΔH relative to the lowest isomer listed (eV) |
| --- | --- |
| OB(O)[C@@H]1C[C@@H]2OCCC[C@@H]2S1 | 0.000 |
| C[C@@]1(B(O)O)C[C@@H]2CCO[C@@H]2S1 | 0.092 |
| OB(O)[C@@H]1C[C@@H]2[C@H](C1)OC[C@@H]2S | 0.398 |
| O=C(CB(O)O)SCC1CCC1 | 0.402 |
| O=C(CC1CCC1)SCB(O)O | 0.474 |
| C[S@@](=O)[C@H]1CCC=C[C@@H]1B(O)O | 0.915 |
| OB(O)CC(=S)OCC1CCC1 | 1.021 |
| C=C[C@@H](S/C=C\CCO)B(O)O | 1.440 |

C6H8FN3O2S (±0.02 eV):

| isomer | ΔH relative to the lowest isomer listed (eV) |
| --- | --- |
| Cc1snc(N[C@@H](N)C(=O)O)c1F | 0.000 |
| O/N=C\C[C@@](S)(CF)c1conn1 | 3.960 |

C13H14N2O (±0.03 eV):

| isomer | ΔH relative to the lowest isomer listed (eV) |
| --- | --- |
| C=CCCN(C=O)Cc1ccc(C#N)cc1 | 0.000 |
| CC(=O)CN(C)/C=C/c1ccc(C#N)cc1 | 0.222 |
| C=CC/N=C(\Cc1ccc(C#N)cc1)OC | 0.667 |
| CN(C)[C@@H](C=O)/C=C/c1ccc(C#N)cc1 | 0.800 |
| C=C[C@@H](OC/C=C\N)c1ccc(C#N)cc1 | 0.984 |

C9H17N (±0.009 eV):

| isomer | ΔH relative to the lowest isomer listed (eV) |
| --- | --- |
| CC/C=C/C=N/C(C)(C)C | 0.000 |
| CC/C=C\C=N\C(C)(C)C | 0.118 |
| CC/C=C/C=N\C(C)(C)C | 0.251 |
| CC/C=C\C=N/C(C)(C)C | 0.362 |